**Conformers, calculated (gas phase, atoms numbered as in the SMILES, hydrogens last, machine-learned potential, ±0.1 kcal/mol)**

C[Si](C)(C)/C=C/C(=O)OCc1ccncc1:

conformer: shape | energy above the lowest (kcal/mol)
1: C1-Si2-C5-C6 3°; C5-C6-C7-O8 2°; C6-C7-O9-C10 -179°; C7-O9-C10-C11 88°; O9-C10-C11-C12 87° | 0.00
2: C1-Si2-C5-C6 -120°; C5-C6-C7-O8 1°; C6-C7-O9-C10 -179°; C7-O9-C10-C11 89°; O9-C10-C11-C12 -88° | 0.01
3: C1-Si2-C5-C6 -120°; C5-C6-C7-O8 1°; C6-C7-O9-C10 177°; C7-O9-C10-C11 -79°; O9-C10-C11-C12 -55° | 0.19
4: C1-Si2-C5-C6 -122°; C5-C6-C7-O8 -1°; C6-C7-O9-C10 -179°; C7-O9-C10-C11 180°; O9-C10-C11-C12 -132° | 0.50
5: C1-Si2-C5-C6 -5°; C5-C6-C7-O8 -3°; C6-C7-O9-C10 -180°; C7-O9-C10-C11 173°; O9-C10-C11-C12 -82° | 0.73

C[Si](C)(C)COC(=O)/C=C/Br:

1: C1-Si2-C5-O6 179°; Si2-C5-O6-C7 -94°; C5-O6-C7-O8 -2°; O6-C7-C9-C10 -178° | 0.00
2: C1-Si2-C5-O6 -61°; Si2-C5-O6-C7 -180°; C5-O6-C7-O8 0°; O6-C7-C9-C10 180° | 0.06
3: C1-Si2-C5-O6 180°; Si2-C5-O6-C7 -179°; C5-O6-C7-O8 0°; O6-C7-C9-C10 0° | 0.49
4: C1-Si2-C5-O6 63°; Si2-C5-O6-C7 95°; C5-O6-C7-O8 2°; O6-C7-C9-C10 1° | 0.50

C[Si](C)(C)COC(=O)/C=C\Br:

1: C1-Si2-C5-O6 -179°; Si2-C5-O6-C7 94°; C5-O6-C7-O8 2°; O6-C7-C9-C10 174° | 0.00
2: C1-Si2-C5-O6 60°; Si2-C5-O6-C7 179°; C5-O6-C7-O8 0°; O6-C7-C9-C10 0° | 0.02
3: C1-Si2-C5-O6 60°; Si2-C5-O6-C7 -180°; C5-O6-C7-O8 0°; O6-C7-C9-C10 -180° | 0.09
4: C1-Si2-C5-O6 176°; Si2-C5-O6-C7 -96°; C5-O6-C7-O8 -3°; O6-C7-C9-C10 -18° | 0.36

C[Si](C)(C)COC(=O)/C=C\C(N)=O:

1: C1-Si2-C5-O6 176°; Si2-C5-O6-C7 -94°; C5-O6-C7-O8 -2°; O6-C7-C9-C10 -174°; C9-C10-C11-N12 -8°; hydrogen bond N12-H···O8 1.80 Å | 0.00
2: C1-Si2-C5-O6 -66°; Si2-C5-O6-C7 -94°; C5-O6-C7-O8 -2°; O6-C7-C9-C10 -178°; C9-C10-C11-N12 -5°; hydrogen bond N12-H···O8 1.80 Å | 0.01
3: C1-Si2-C5-O6 180°; Si2-C5-O6-C7 -180°; C5-O6-C7-O8 0°; O6-C7-C9-C10 180°; C9-C10-C11-N12 1°; hydrogen bond N12-H···O8 1.80 Å | 0.06

C[Si](C)(C)COC(=O)/C=C/C=O:

1: C1-Si2-C5-O6 56°; Si2-C5-O6-C7 -94°; C5-O6-C7-O8 -1°; O6-C7-C9-C10 179°; C9-C10-C11-O12 -180° | 0.00
2: C1-Si2-C5-O6 -60°; Si2-C5-O6-C7 -180°; C5-O6-C7-O8 0°; O6-C7-C9-C10 -180°; C9-C10-C11-O12 180° | 0.12
3: C1-Si2-C5-O6 -61°; Si2-C5-O6-C7 -94°; C5-O6-C7-O8 -2°; O6-C7-C9-C10 -3°; C9-C10-C11-O12 180° | 0.37
4: C1-Si2-C5-O6 59°; Si2-C5-O6-C7 -94°; C5-O6-C7-O8 -1°; O6-C7-C9-C10 -178°; C9-C10-C11-O12 -2° | 1.54
5: C1-Si2-C5-O6 60°; Si2-C5-O6-C7 -180°; C5-O6-C7-O8 0°; O6-C7-C9-C10 -180°; C9-C10-C11-O12 0° | 1.59

C[Si](C)(C)COC(=O)/C=C\C=O:

1: C1-Si2-C5-O6 -176°; Si2-C5-O6-C7 93°; C5-O6-C7-O8 2°; O6-C7-C9-C10 174°; C9-C10-C11-O12 -180° | 0.00
2: C1-Si2-C5-O6 -60°; Si2-C5-O6-C7 180°; C5-O6-C7-O8 0°; O6-C7-C9-C10 180°; C9-C10-C11-O12 180° | 0.10
3: C1-Si2-C5-O6 -59°; Si2-C5-O6-C7 176°; C5-O6-C7-O8 -1°; O6-C7-C9-C10 -27°; C9-C10-C11-O12 174° | 1.26